Computed conformers (isolated molecules, atoms numbered as in the SMILES, hydrogens last, ±0.004 eV)

C=C(CO/C=C/C(=O)O)C(C)=O:

{"conformer": "1", "shape": "C1-C2-C3-O4 1°; C2-C3-O4-C5 180°; C3-O4-C5-C6 0°; C5-C6-C7-O8 179°; C6-C7-O9-H19 180°", "energy_above_the_lowest_ev": 0.000}
{"conformer": "2", "shape": "C1-C2-C3-O4 -5°; C2-C3-O4-C5 -81°; C3-O4-C5-C6 4°; C5-C6-C7-O8 -179°; C6-C7-O9-H19 -180°", "energy_above_the_lowest_ev": 0.026}
{"conformer": "3", "shape": "C1-C2-C3-O4 -106°; C2-C3-O4-C5 -177°; C3-O4-C5-C6 -1°; C5-C6-C7-O8 1°; C6-C7-O9-H19 180°", "energy_above_the_lowest_ev": 0.054}
{"conformer": "4", "shape": "C1-C2-C3-O4 1°; C2-C3-O4-C5 -179°; C3-O4-C5-C6 -179°; C5-C6-C7-O8 1°; C6-C7-O9-H19 -180°", "energy_above_the_lowest_ev": 0.063}
{"conformer": "5", "shape": "C1-C2-C3-O4 0°; C2-C3-O4-C5 174°; C3-O4-C5-C6 176°; C5-C6-C7-O8 180°; C6-C7-O9-H19 180°", "energy_above_the_lowest_ev": 0.079}

C=C(CO/C=C\C(=O)O)C(C)=O:

{"conformer": "1", "shape": "C1-C2-C3-O4 0°; C2-C3-O4-C5 178°; C3-O4-C5-C6 180°; C5-C6-C7-O8 0°; C6-C7-O9-H19 180°", "energy_above_the_lowest_ev": 0.000}
{"conformer": "2", "shape": "C1-C2-C3-O4 -8°; C2-C3-O4-C5 -91°; C3-O4-C5-C6 157°; C5-C6-C7-O8 -11°; C6-C7-O9-H19 179°", "energy_above_the_lowest_ev": 0.017}
{"conformer": "3", "shape": "C1-C2-C3-O4 0°; C2-C3-O4-C5 -178°; C3-O4-C5-C6 179°; C5-C6-C7-O8 -179°; C6-C7-O9-H19 -180°", "energy_above_the_lowest_ev": 0.039}
{"conformer": "4", "shape": "C1-C2-C3-O4 -3°; C2-C3-O4-C5 -81°; C3-O4-C5-C6 167°; C5-C6-C7-O8 -178°; C6-C7-O9-H19 2°", "energy_above_the_lowest_ev": 0.047}
{"conformer": "5", "shape": "C1-C2-C3-O4 -95°; C2-C3-O4-C5 -86°; C3-O4-C5-C6 163°; C5-C6-C7-O8 -179°; C6-C7-O9-H19 1°", "energy_above_the_lowest_ev": 0.075}